One bond to hydrogen stretched or pressed, calculated positions (Å) and forces (kJ/mol/Å, ±0.9). Atoms in the order of the SMILES, hydrogens last

molecule	bond	relaxed length (Å)	length (Å)	force on H, away from its neighbour (kJ/mol/Å)	energy above the relaxed shape (kJ/mol)
Cc1cc(-c2ccncc2)no1	C7–H18	1.082	0.996	372.9	14.8

**Cc1cc(-c2ccncc2)no1**

{"atoms": ["C", "C", "C", "C", "C", "C", "C", "N", "C", "C", "N", "O", "H", "H", "H", "H", "H", "H", "H", "H"],
 "positions": [[0.441, -1.233, 3.728], [0.432, -0.565, 2.405], [-0.123, -0.864, 1.206], [0.263, 0.221, 0.367], [-0.056, 0.447, -1.047], [-0.837, -0.457, -1.761], [-1.118, -0.194, -3.098], [-0.681, 0.882, -3.751], [0.071, 1.742, -3.055], [0.409, 1.576, -1.72], [0.992, 1.092, 1.024], [1.103, 0.598, 2.316], [0.015, -0.58, 4.486], [-0.14, -2.15, 3.684], [1.46, -1.475, 4.025], [-0.719, -1.724, 0.962], [-1.226, -1.351, -1.296], [-1.678, -0.828, -3.623], [0.419, 2.612, -3.596], [1.019, 2.304, -1.208]],
 "forces": [[1.4, -3.1, 0.3], [-2.0, 0.4, -4.4], [1.1, 1.4, 2.5], [-0.4, -0.7, 4.5], [-0.2, -0.4, -1.2], [5.4, 7.1, 0.9], [198.2, 220.6, 197.3], [7.0, 10.3, -0.2], [1.1, 3.0, -0.6], [-2.2, -2.3, -2.0], [0.6, -0.1, 0.0], [0.1, 0.0, -0.5], [-0.9, 0.5, 0.7], [0.8, 1.7, 0.0], [-0.7, 0.0, -0.1], [0.1, -0.1, -0.1], [-0.6, -0.2, -0.3], [-209.1, -237.2, -197.7], [-0.2, -1.2, 0.4], [0.5, 0.7, 0.5]]}